Bond dissociation enthalpies of COC(CC(F)(F)F)=NCCO, calculated (gas phase, 298.15 K, machine-learned potential, ±2 kJ/mol)

bond: radicals formed; bond dissociation enthalpy (kJ/mol)
C-O: [CH3] + [O]C(CC(F)(F)F)=NCCO; 307.0
C-O: C[O] + OCCN=[C]CC(F)(F)F; 404.0
C-C: CO[C]=NCCO + [CH2]C(F)(F)F; 397.0
C-C: [CH2]C(=NCCO)OC + F[C](F)F; 382.4
C-F: COC(C[C](F)F)=NCCO + [F]; 530.9
C-N: COC(=[N])CC(F)(F)F + [CH2]CO; 350.2
C-C: [CH2]N=C(CC(F)(F)F)OC + [CH2]O; 325.6
C-O: [CH2]CN=C(CC(F)(F)F)OC + [OH]; 404.1
C-H: [CH2]OC(CC(F)(F)F)=NCCO + [H]; 416.4
C-H: COC([CH]C(F)(F)F)=NCCO + [H]; 412.4
C-H: COC(CC(F)(F)F)=N[CH]CO + [H]; 370.2
C-H: COC(CC(F)(F)F)=NC[CH]O + [H]; 398.3
O-H: COC(CC(F)(F)F)=NCC[O] + [H]; 442.6